# Acidities of C=CC1CCN1, computed (isolated molecules, 298.15 K, machine-learned potential, ±1.8 kJ/mol)

ion formed: atom | deprotonation enthalpy (kJ/mol)
- C=CC1CC[N-]1: N | 1633.3